## Effects of one substituent (computed, gas phase, 298.15 K, from a machine-learned potential, ±0.6 kcal/mol)

### Bond dissociation enthalpy

substituent: molecule; product; bond dissociation enthalpy (kcal/mol)
acetoxy: CC(=O)OCNC(=O)c1cccc(Br)c1; CC(=O)OCNC(=O)c1[c]ccc(Br)c1 + [H]; 111.7
vinyl: C=CCNC(=O)c1cccc(Br)c1; C=CCNC(=O)c1[c]ccc(Br)c1 + [H]; 111.6
amino: NCNC(=O)c1cccc(Br)c1; NCNC(=O)c1[c]ccc(Br)c1 + [H]; 111.6
H: CNC(=O)c1cccc(Br)c1; CNC(=O)c1[c]ccc(Br)c1 + [H]; 111.5
chloro: O=C(NCCl)c1cccc(Br)c1; O=C(NCCl)c1[c]ccc(Br)c1 + [H]; 111.4
acetyl: CC(=O)CNC(=O)c1cccc(Br)c1; CC(=O)CNC(=O)c1[c]ccc(Br)c1 + [H]; 111.9
fluoro: O=C(NCF)c1cccc(Br)c1; O=C(NCF)c1[c]ccc(Br)c1 + [H]; 111.4
acetamido: CC(=O)NCNC(=O)c1cccc(Br)c1; CC(=O)NCNC(=O)c1[c]ccc(Br)c1 + [H]; 112.1
bromo: O=C(NCBr)c1cccc(Br)c1; O=C(NCBr)c1[c]ccc(Br)c1 + [H]; 111.4
mercapto: O=C(NCS)c1cccc(Br)c1; O=C(NCS)c1[c]ccc(Br)c1 + [H]; 111.9
formyl: O=CCNC(=O)c1cccc(Br)c1; O=CCNC(=O)c1[c]ccc(Br)c1 + [H]; 111.8
hydroxymethyl: O=C(NCCO)c1cccc(Br)c1; O=C(NCCO)c1[c]ccc(Br)c1 + [H]; 112.1
methoxy: COCNC(=O)c1cccc(Br)c1; COCNC(=O)c1[c]ccc(Br)c1 + [H]; 111.5
ethyl: CCCNC(=O)c1cccc(Br)c1; CCCNC(=O)c1[c]ccc(Br)c1 + [H]; 111.5
benzyl: O=C(NCCc1ccccc1)c1cccc(Br)c1; O=C(NCCc1ccccc1)c1[c]ccc(Br)c1 + [H]; 112.0
methylsulfonyl: CS(=O)(=O)CNC(=O)c1cccc(Br)c1; CS(=O)(=O)CNC(=O)c1[c]ccc(Br)c1 + [H]; 111.8
ethynyl: C#CCNC(=O)c1cccc(Br)c1; C#CCNC(=O)c1[c]ccc(Br)c1 + [H]; 111.7
isopropyl: CC(C)CNC(=O)c1cccc(Br)c1; CC(C)CNC(=O)c1[c]ccc(Br)c1 + [H]; 111.4
carboxy: O=C(O)CNC(=O)c1cccc(Br)c1; O=C(O)CNC(=O)c1[c]ccc(Br)c1 + [H]; 111.9
methoxycarbonyl: COC(=O)CNC(=O)c1cccc(Br)c1; COC(=O)CNC(=O)c1[c]ccc(Br)c1 + [H]; 111.9

formyl: COc1cccc(C(=O)OCC=O)c1; COc1c[c]ccc1 + O=[C]OCC=O; 109.4
ethynyl: C#CCOC(=O)c1cccc(OC)c1; C#CCO[C]=O + COc1c[c]ccc1; 108.5
ethyl: CCCOC(=O)c1cccc(OC)c1; CCCO[C]=O + COc1c[c]ccc1; 107.6
chloro: COc1cccc(C(=O)OCCl)c1; COc1c[c]ccc1 + O=[C]OCCl; 108.8
cyclopropyl: COc1cccc(C(=O)OCC2CC2)c1; COc1c[c]ccc1 + O=[C]OCC1CC1; 107.4
bromo: COc1cccc(C(=O)OCBr)c1; COc1c[c]ccc1 + O=[C]OCBr; 109.1
carboxy: COc1cccc(C(=O)OCC(=O)O)c1; COc1c[c]ccc1 + O=[C]OCC(=O)O; 109.5
acetyl: COc1cccc(C(=O)OCC(C)=O)c1; COc1c[c]ccc1 + CC(=O)CO[C]=O; 109.3
cyano: COc1cccc(C(=O)OCC#N)c1; COc1c[c]ccc1 + N#CCO[C]=O; 110.2
acetoxy: COc1cccc(C(=O)OCOC(C)=O)c1; COc1c[c]ccc1 + CC(=O)OCO[C]=O; 108.3
aminomethyl: COc1cccc(C(=O)OCCN)c1; COc1c[c]ccc1 + NCCO[C]=O; 107.6
hydroxymethyl: COc1cccc(C(=O)OCCO)c1; COc1c[c]ccc1 + O=[C]OCCO; 108.2
dimethylamino: COc1cccc(C(=O)OCN(C)C)c1; COc1c[c]ccc1 + CN(C)CO[C]=O; 106.0
trifluoromethyl: COc1cccc(C(=O)OCC(F)(F)F)c1; COc1c[c]ccc1 + O=[C]OCC(F)(F)F; 109.8
nitro: COc1cccc(C(=O)OC[N+](=O)[O-])c1; COc1c[c]ccc1 + O=[C]OC[N+](=O)[O-]; 111.5
mercapto: COc1cccc(C(=O)OCS)c1; COc1c[c]ccc1 + O=[C]OCS; 108.7
vinyl: C=CCOC(=O)c1cccc(OC)c1; C=CCO[C]=O + COc1c[c]ccc1; 107.8
methyl: CCOC(=O)c1cccc(OC)c1; CCO[C]=O + COc1c[c]ccc1; 107.6
carbamoyl: COc1cccc(C(=O)OCC(N)=O)c1; COc1c[c]ccc1 + NC(=O)CO[C]=O; 108.2
phenyl: COc1cccc(C(=O)OCc2ccccc2)c1; COc1c[c]ccc1 + O=[C]OCc1ccccc1; 107.6

### Hydrolysis of the C(=O)-N bond with O

substituent: molecule; product; reaction enthalpy (kcal/mol)
trifluoromethyl: CCc1cccc(C(=O)NCC(F)(F)F)c1; CCc1cccc(C(=O)O)c1 + NCC(F)(F)F; 2.7
amino: CCc1cccc(C(=O)NCN)c1; CCc1cccc(C(=O)O)c1 + NCN; 5.8
nitro: CCc1cccc(C(=O)NC[N+](=O)[O-])c1; CCc1cccc(C(=O)O)c1 + NC[N+](=O)[O-]; 3.3
cyano: CCc1cccc(C(=O)NCC#N)c1; CCc1cccc(C(=O)O)c1 + N#CCN; 2.5
bromo: CCc1cccc(C(=O)NCBr)c1; CCc1cccc(C(=O)O)c1 + NCBr; 0.8
methylsulfonyl: CCc1cccc(C(=O)NCS(C)(=O)=O)c1; CCc1cccc(C(=O)O)c1 + CS(=O)(=O)CN; 5.0
cyclopropyl: CCc1cccc(C(=O)NCC2CC2)c1; CCc1cccc(C(=O)O)c1 + NCC1CC1; 5.6
tert-butyl: CCc1cccc(C(=O)NCC(C)(C)C)c1; CC(C)(C)CN + CCc1cccc(C(=O)O)c1; 6.5
acetoxy: CCc1cccc(C(=O)NCOC(C)=O)c1; CC(=O)OCN + CCc1cccc(C(=O)O)c1; 4.2
hydroxy: CCc1cccc(C(=O)NCO)c1; CCc1cccc(C(=O)O)c1 + NCO; 5.5
H: CCc1cccc(C(=O)NC)c1; CCc1cccc(C(=O)O)c1 + CN; 5.6
ethyl: CCCNC(=O)c1cccc(CC)c1; CCCN + CCc1cccc(C(=O)O)c1; 5.9
carboxy: CCc1cccc(C(=O)NCC(=O)O)c1; CCc1cccc(C(=O)O)c1 + NCC(=O)O; 5.0
methoxycarbonyl: CCc1cccc(C(=O)NCC(=O)OC)c1; CCc1cccc(C(=O)O)c1 + COC(=O)CN; 5.4
ethynyl: C#CCNC(=O)c1cccc(CC)c1; C#CCN + CCc1cccc(C(=O)O)c1; 4.0
acetyl: CCc1cccc(C(=O)NCC(C)=O)c1; CC(=O)CN + CCc1cccc(C(=O)O)c1; 6.3
dimethylamino: CCc1cccc(C(=O)NCN(C)C)c1; CCc1cccc(C(=O)O)c1 + CN(C)CN; 5.3
methylthio: CCc1cccc(C(=O)NCSC)c1; CCc1cccc(C(=O)O)c1 + CSCN; 5.1
formyl: CCc1cccc(C(=O)NCC=O)c1; CCc1cccc(C(=O)O)c1 + NCC=O; 5.7
mercapto: CCc1cccc(C(=O)NCS)c1; CCc1cccc(C(=O)O)c1 + NCS; 4.8